## Enthalpies of isomers, calculated (isolated molecules, 298.15 K)

### C8H7F5 (±0.01 eV)

isomer,ΔH relative to the lowest isomer listed (eV)
FC(F)[C@@H]1C=C[C@H](C(F)(F)F)C=C1,0.000
FC(F)[C@@H]1C=C[C@@H](C(F)(F)F)C=C1,0.014

### C6H11BO4S (±0.01 eV)

isomer,ΔH relative to the lowest isomer listed (eV)
C[S@](=O)[C@H]1CC[C@@H](B(O)O)C1=O,0.060
C[S@](=O)[C@H]1CC[C@H](B(O)O)C1=O,0.115
C[S@](=O)[C@@H]1CC[C@@H](B(O)O)C1=O,0.108
C[S@](=O)[C@@H]1CC[C@H](B(O)O)C1=O,0.000

### C15H22N4O3S (±0.014 eV)

isomer,ΔH relative to the lowest isomer listed (eV)
O=C(Nc1nnon1)[C@H]1C[C@H]2CC[C@@H]2[C@H]1[C@@H](O)C1CCSCC1,0.680
O=C(Nc1nnon1)[C@H]1C[C@H]2CC[C@H]2[C@@H]1[C@@H](O)C1CCSCC1,0.000
O=C(Nc1nnon1)[C@H]1C[C@H]2CC[C@H]2[C@H]1[C@@H](O)C1CCSCC1,0.028
O=C(Nc1nnon1)[C@H]1C[C@H]2CC[C@H]2[C@H]1[C@H](O)C1CCSCC1,0.094

### C14H13NO3 (±0.03 eV)

isomer,ΔH relative to the lowest isomer listed (eV)
O=[N+]([O-])c1ccc([C@H]2CC[C@@H]2c2ccco2)cc1,3.657
C=C(C)CC(=O)OC(=O)Cc1ccc(C#N)cc1,0.000
COC(=O)c1cnccc1OCc1ccccc1,0.240
O=[N+]([O-])c1ccc([C@H](CO)c2ccccc2)cc1,2.507
Nc1ccc(CC(=O)/C=C(\O)c2ccco2)cc1,0.287

### C5H10O3 (±0.008 eV)

isomer,ΔH relative to the lowest isomer listed (eV)
CO[C@H]1C[C@H](O)CO1,0.072
CO[C@H]1C[C@@H](O)CO1,0.000

### C6H10OSi (±0.016 eV)

isomer,ΔH relative to the lowest isomer listed (eV)
CCc1ccc([SiH3])o1,0.000
[SiH3]C1=C[C@H]([C@H]2CO2)C1,2.295
CC(=O)/C=C/C=C/[SiH3],0.469
C=C[C@H](C=O)/C=C/[SiH3],1.115